Interaction energies (calculated, gas phase, molecules kept rigid in the shapes that they have in contact, zero with the same shapes far apart, ±0.1 kcal/mol)

CC#C[C@@H]1C=N1 and hydrogen cyanide, C#N, C···C:

distance (Å),interaction energy (kcal/mol)
2.94,-4.8
3.14,-6.1
3.34,-6.5
3.54,-6.3
3.74,-5.8
4.04,-4.9
4.34,-4.1
4.84,-2.9
5.34,-2.1
6.34,-1.1
7.34,-0.6
9.34,-0.2

CC(C)(C)CCl and methylamine, CN, Cl···N:

distance (Å),interaction energy (kcal/mol)
3.09,-2.5
3.29,-4.0
3.49,-4.4
3.69,-4.2
3.89,-3.7
4.19,-3.0
4.49,-2.3
4.99,-1.4
5.49,-0.9
6.49,-0.4
7.49,-0.2
9.49,-0.1

CP(C)C(Cl)Cl and chloroform, ClC(Cl)Cl, Cl···Cl:

distance (Å),interaction energy (kcal/mol)
3.59,-2.9
3.79,-4.4
3.99,-4.8
4.19,-4.5
4.39,-4.1
4.69,-3.2
4.99,-2.5
5.49,-1.5
5.99,-0.9
6.99,-0.4
7.99,-0.2
9.99,0.0

CB(C)C[SiH3] and acetamide, CC(N)=O, Si···O:

distance (Å),interaction energy (kcal/mol)
2.60,-4.4
2.80,-6.3
3.00,-6.7
3.20,-6.5
3.40,-5.9
3.70,-4.8
4.00,-3.9
4.50,-2.7
5.00,-1.9
6.00,-0.8
7.00,-0.4
9.00,-0.1

C[C@@H](N)[SiH3] and formaldehyde, C=O, N···C:

distance (Å),interaction energy (kcal/mol)
2.85,-1.7
3.05,-3.9
3.25,-4.4
3.45,-4.1
3.65,-3.6
3.95,-2.8
4.25,-2.1
4.75,-1.3
5.25,-0.8
6.25,-0.4
7.25,-0.2
9.25,-0.1

ammonium, [NH4+] and aniline, Nc1ccccc1, H···N:

distance (Å),interaction energy (kcal/mol)
1.21,-15.9
1.41,-28.2
1.61,-30.8
1.81,-29.3
2.01,-26.3
2.31,-21.3
2.61,-17.0
3.11,-11.8
3.61,-8.6
4.61,-5.0
5.61,-3.2
7.61,-1.7